Deprotonation enthalpies, calculated (isolated molecules, 298.15 K, ±0.02 eV)

NC(CF)CCl

ion formed	atom	deprotonation enthalpy (eV)
[NH-]C(CF)CCl	N	16.462

CC(=O)c1cncc(S)c1

ion formed	atom	deprotonation enthalpy (eV)
CC(=O)c1cncc([S-])c1	S	14.252
[CH2-]C(=O)c1cncc(S)c1	C	15.378

CC(C)(N)CC1CC1

ion formed	atom	deprotonation enthalpy (eV)
CC(C)([NH-])CC1CC1	N	17.039

O=C(O)OCCCO

ion formed	atom	deprotonation enthalpy (eV)
O=C([O-])OCCCO	O	14.284
O=C(O)OCCC[O-]	O	16.127

CCOCC(C)c1nn(C(F)(F)F)c(NO)c1CO

ion formed	atom	deprotonation enthalpy (eV)
CCOCC(C)c1nn(C(F)(F)F)c([N-]O)c1CO	N	14.651
CCOCC(C)c1nn(C(F)(F)F)c(N[O-])c1CO	O	14.829

CC(C)C1CCN(S)C1

ion formed	atom	deprotonation enthalpy (eV)
CC(C)C1CCN([S-])C1	S	15.318

CC(=O)OC(CBr)c1ccccc1

ion formed	atom	deprotonation enthalpy (eV)
[CH2-]C(=O)OC(CBr)c1ccccc1	C	15.717

CC(=O)N=CCC(=O)O

ion formed	atom	deprotonation enthalpy (eV)
CC(=O)N=CCC(=O)[O-]	O	14.371
[CH2-]C(=O)N=CCC(=O)O	C	14.993

CC(=O)NC1CC(OC(C)=O)CCC1S

ion formed	atom	deprotonation enthalpy (eV)
CC(=O)NC1CC(OC(C)=O)CCC1[S-]	S	14.527
CC(=O)[N-]C1CC(OC(C)=O)CCC1S	N	15.151
[CH2-]C(=O)OC1CCC(S)C(NC(C)=O)C1	C	15.734
[CH2-]C(=O)NC1CC(OC(C)=O)CCC1S	C	15.899

NNc1ccc(Br)cc1

ion formed	atom	deprotonation enthalpy (eV)
N[N-]c1ccc(Br)cc1	N	15.422
[NH-]Nc1ccc(Br)cc1	N	16.253

CC(C=O)CCBr

ion formed	atom	deprotonation enthalpy (eV)
C[C-](C=O)CCBr	C	15.390